Bonds broken and formed (calculated, isolated molecules, 298.15 K, bond dissociation enthalpies in kJ/mol, from a machine-learned potential, ±2 kJ/mol):

CCCC=NCCC + CCl -> CCCCC=NCCC + Cl: ΔH -29 kJ/mol
  broken: C-H in CCCC=NCCC 426, C-Cl in CCl 350
  formed: C-C in CCCCC=NCCC 374, H-Cl in Cl 431